## Conformers of NC[C@@H]1CN[C@H](/C=N\c2nccnn2)C1 (calculated, isolated molecules, atoms numbered as in the SMILES, hydrogens last, machine-learned potential, ±0.004 eV)

conformer: shape, energy above the lowest (eV)
- 1: H16-N1-C2-C3 -174°; N1-C2-C3-C4 67°; N5-C6-C7-N8 101°; C7-N8-C9-N10 127°, 0.000
- 2: H16-N1-C2-C3 -173°; N1-C2-C3-C4 66°; N5-C6-C7-N8 137°; C7-N8-C9-N10 -125°, 0.050
- 3: H16-N1-C2-C3 -58°; N1-C2-C3-C4 -64°; N5-C6-C7-N8 104°; C7-N8-C9-N10 126°, 0.068
- 4: H16-N1-C2-C3 177°; N1-C2-C3-C4 -177°; N5-C6-C7-N8 142°; C7-N8-C9-N10 -121°, 0.076
- 5: H16-N1-C2-C3 59°; N1-C2-C3-C4 -179°; N5-C6-C7-N8 142°; C7-N8-C9-N10 -123°, 0.081